Reaction enthalpies from bond strengths (computed, gas phase, 298.15 K, bond dissociation enthalpies in kJ/mol, from a machine-learned potential, ±3 kJ/mol)

CN(C)c1cccc(C=CCC(F)(F)F)c1 + water (O) → CN(C)c1cccc(C=CCO)c1 + fluoroform (FC(F)F)
Broken: C-C in CN(C)c1cccc(C=CCC(F)(F)F)c1 344.6, O-H in water (O) 496.4
Formed: C-O in CN(C)c1cccc(C=CCO)c1 314.9, C-H in fluoroform (FC(F)F) 446.1
ΔH = 841.0 - 761.0 = 80.0 kJ/mol